## Computed conformers of O=C/C=C\C=C/C(F)(F)F (isolated molecules, atoms numbered as in the SMILES, hydrogens last, ±0.4 kJ/mol)

conformer: shape, relative energy (kJ/mol)
- 1: O1-C2-C3-C4 0°; C3-C4-C5-C6 180°; C5-C6-C7-F8 0°, 0.00
- 2: O1-C2-C3-C4 -179°; C3-C4-C5-C6 71°; C5-C6-C7-F8 33°, 12.53
- 3: O1-C2-C3-C4 -15°; C3-C4-C5-C6 -70°; C5-C6-C7-F8 -3°, 24.15